Interaction energies, computed (isolated molecules, molecules kept rigid in the shapes that they have in contact, zero with the same shapes far apart, ±0.004 eV):

OCC[C@@H]1CS1 and C#C, O···H

| distance (Å) | interaction energy (eV) |
| --- | --- |
| 1.77 | -0.065 |
| 1.97 | -0.151 |
| 2.17 | -0.170 |
| 2.37 | -0.160 |
| 2.57 | -0.139 |
| 2.87 | -0.106 |
| 3.17 | -0.078 |
| 3.67 | -0.047 |
| 4.17 | -0.029 |
| 5.17 | -0.012 |
| 6.17 | -0.006 |
| 8.17 | -0.002 |

[Cl-] and CC(N)=O, Cl···H

| distance (Å) | interaction energy (eV) |
| --- | --- |
| 1.71 | -0.740 |
| 1.91 | -0.991 |
| 2.11 | -1.049 |
| 2.31 | -1.015 |
| 2.51 | -0.943 |
| 2.81 | -0.816 |
| 3.11 | -0.696 |
| 3.61 | -0.535 |
| 4.11 | -0.421 |
| 5.11 | -0.281 |
| 6.11 | -0.196 |
| 8.11 | -0.116 |

OCSSCF and c1ccccc1, S···C

| distance (Å) | interaction energy (eV) |
| --- | --- |
| 3.06 | -0.104 |
| 3.26 | -0.188 |
| 3.46 | -0.207 |
| 3.66 | -0.196 |
| 3.86 | -0.173 |
| 4.16 | -0.135 |
| 4.46 | -0.102 |
| 4.96 | -0.063 |
| 5.46 | -0.039 |
| 6.46 | -0.017 |
| 7.46 | -0.008 |
| 9.46 | -0.003 |

C1CCOC1 and NC(N)=O, O···H

| distance (Å) | interaction energy (eV) |
| --- | --- |
| 1.48 | -0.123 |
| 1.68 | -0.360 |
| 1.88 | -0.411 |
| 2.08 | -0.386 |
| 2.28 | -0.333 |
| 2.58 | -0.251 |
| 2.88 | -0.184 |
| 3.38 | -0.109 |
| 3.88 | -0.067 |
| 4.88 | -0.029 |
| 5.88 | -0.014 |
| 7.88 | -0.005 |

NC[C@@H]1C=CC1 and c1ccsc1, N···S

| distance (Å) | interaction energy (eV) |
| --- | --- |
| 3.29 | -0.110 |
| 3.49 | -0.170 |
| 3.69 | -0.184 |
| 3.89 | -0.175 |
| 4.09 | -0.158 |
| 4.39 | -0.127 |
| 4.69 | -0.098 |
| 5.19 | -0.063 |
| 5.69 | -0.040 |
| 6.69 | -0.016 |
| 7.69 | -0.008 |
| 9.69 | -0.002 |

NC(=S)NO and Nc1ccccc1, S···N

| distance (Å) | interaction energy (eV) |
| --- | --- |
| 3.14 | -0.436 |
| 3.34 | -0.568 |
| 3.54 | -0.602 |
| 3.74 | -0.580 |
| 3.94 | -0.529 |
| 4.24 | -0.434 |
| 4.54 | -0.339 |
| 5.04 | -0.214 |
| 5.54 | -0.131 |
| 6.54 | -0.049 |
| 7.54 | -0.020 |
| 9.54 | -0.006 |